# Reaction energies (computed, isolated molecules, 298.15 K, from a machine-learned potential, ±0.8 kcal/mol)

reaction	type	ΔH (kcal/mol)	Gibbs energy of reaction (kcal/mol)
CC(C)(C)CC=CC(N)=O + Cl = CC(C)(C)CC(Cl)CC(N)=O	addition of hydrogen chloride to the C=C bond	-12.4	-0.5
CC(C)(C)CC=CC(N)=O + C = CC(C)(C)C + CC=CC(N)=O	exchange of groups with methane	2.0	1.3
CC(C)(C)CC=CC(N)=O + C = C=CCC(C)(C)C + CC(N)=O	exchange of groups with methane	6.1	3.6
CC(C)(C)CC=CC(N)=O + O = CC(C)(C)CC(O)CC(N)=O	addition of water to the C=C bond	-10.5	2.3
CC(C)(C)CC=CC(N)=O + Cl = CC(C)(C)CCC(Cl)C(N)=O	addition of hydrogen chloride to the C=C bond	-12.4	-0.3
CC(C)(C)CC=CC(N)=O + [H][H] = CC(C)(C)CCCC(N)=O	hydrogenation of the C=C bond	-26.5	-17.1
CC(C)(C)CC=CC(N)=O + Br = CC(C)(C)CC(Br)CC(N)=O	addition of hydrogen bromide to the C=C bond	-14.1	-2.1
CC(C)(C)CC=CC(N)=O + C=CC=C = CC(C)(C)CC1CC=CCC1C(N)=O	Diels-Alder reaction with 1,3-butadiene	-35.4	-19.8
OC1CCC(S)CC1 + ClCl = OC1(Cl)CCC(S)CC1 + Cl	chlorination of a saturated carbon	-36.2	-35.2
OC1CCC(S)CC1 + ClCl = OC1CCC(S)C(Cl)C1 + Cl	chlorination of a saturated carbon	-31.2	-30.4
OC1CCC(S)CC1 = SC1CC=CCC1 + O	loss of water	10.5	-0.9
OC1CCC(S)CC1 = O=C1CCC(S)CC1 + [H][H]	loss of hydrogen from the alcohol	15.5	6.4
CP(C)c1ccc2cnoc2c1 + ClCl = CP(C)c1ccc2c(Cl)noc2c1 + Cl	chlorination of the aromatic ring	-26.7	-26.3
CP(C)c1ccc2cnoc2c1 + ClCl = CP(CCl)c1ccc2cnoc2c1 + Cl	chlorination of a saturated carbon	-26.8	-26.0
CP(C)c1ccc2cnoc2c1 + O[N+](=O)[O-] = CP(C)c1cc2oncc2cc1[N+](=O)[O-] + O	nitration of the aromatic ring with nitric acid	-27.0	-25.0
CP(C)c1ccc2cnoc2c1 + O[N+](=O)[O-] = CP(C)c1cc([N+](=O)[O-])c2cnoc2c1 + O	nitration of the aromatic ring with nitric acid	-29.1	-27.6
CP(C)c1ccc2cnoc2c1 + ClCl = CP(C)c1cc2oncc2cc1Cl + Cl	chlorination of the aromatic ring	-28.1	-27.3
NC(=O)C1(Cl)CCCC1 = NC(=O)C1=CCCC1 + Cl	loss of hydrogen chloride	13.6	2.5
NC(=O)C1(Cl)CCCC1 + ClCl = NC(=O)C1(Cl)CCC(Cl)C1 + Cl	chlorination of a saturated carbon	-29.9	-28.8
NC(=O)C1(Cl)CCCC1 + ClCl = NC(=O)C1(Cl)CCCC1Cl + Cl	chlorination of a saturated carbon	-27.8	-26.9
NC(=O)C1(Cl)CCCC1 + C = CC1(Cl)CCCC1 + NC=O	exchange of groups with methane	6.8	4.6
NC(=O)C1(Cl)CCCC1 + O = NC(=O)C1(O)CCCC1 + Cl	exchange of chlorine for hydroxyl	3.6	4.1
NC(=O)C1(Cl)CCCC1 + O = N + O=C(O)C1(Cl)CCCC1	hydrolysis of the C(=O)-N bond	4.9	4.9
C=Cc1cnc[nH]1 + Cl = CC(Cl)c1cnc[nH]1	addition of hydrogen chloride to the C=C bond	-13.2	-2.6
C=Cc1cnc[nH]1 + O[N+](=O)[O-] = C=Cc1cnc([N+](=O)[O-])[nH]1 + O	nitration of the aromatic ring with nitric acid	-26.6	-25.2
C=Cc1cnc[nH]1 + C=CC=C = C1=CCC(c2cnc[nH]2)CC1	Diels-Alder reaction with 1,3-butadiene	-37.1	-22.0
C=Cc1cnc[nH]1 + O = OCCc1cnc[nH]1	addition of water to the C=C bond	-7.8	3.4
C=Cc1cnc[nH]1 + Br = CC(Br)c1cnc[nH]1	addition of hydrogen bromide to the C=C bond	-15.9	-5.2
C=Cc1cnc[nH]1 + ClCl = C=Cc1cnc(Cl)[nH]1 + Cl	chlorination of the aromatic ring	-27.5	-27.1
C=Cc1cnc[nH]1 + O = CC(O)c1cnc[nH]1	addition of water to the C=C bond	-9.3	1.9
C=Cc1cnc[nH]1 + C = C=C + Cc1cnc[nH]1	exchange of groups with methane	7.8	6.7
c1ccc(COc2ccccc2)cc1 + O[N+](=O)[O-] = O=[N+]([O-])c1ccc(OCc2ccccc2)cc1 + O	nitration of the aromatic ring with nitric acid	-31.8	-30.2
c1ccc(COc2ccccc2)cc1 + ClCl = Clc1cccc(COc2ccccc2)c1 + Cl	chlorination of the aromatic ring	-29.5	-28.7
c1ccc(COc2ccccc2)cc1 + O[N+](=O)[O-] = O=[N+]([O-])c1ccc(COc2ccccc2)cc1 + O	nitration of the aromatic ring with nitric acid	-30.5	-29.0
c1ccc(COc2ccccc2)cc1 + ClCl = Clc1ccc(OCc2ccccc2)cc1 + Cl	chlorination of the aromatic ring	-29.1	-28.5
c1ccc(COc2ccccc2)cc1 + ClCl = ClC(Oc1ccccc1)c1ccccc1 + Cl	chlorination of a saturated carbon	-31.1	-30.7
c1ccc(COc2ccccc2)cc1 + C = COc1ccccc1 + Cc1ccccc1	exchange of groups with methane	4.3	1.0
CC(=O)Nc1cccc(CCO)c1 + ClCl = O=C(CCl)Nc1cccc(CCO)c1 + Cl	chlorination of a saturated carbon	-25.9	-25.1
CC(=O)Nc1cccc(CCO)c1 = C=Cc1cccc(NC(C)=O)c1 + O	loss of water	7.6	-3.9
CC(=O)Nc1cccc(CCO)c1 + ClCl = CC(=O)Nc1ccc(Cl)c(CCO)c1 + Cl	chlorination of the aromatic ring	-29.0	-28.3
CC(=O)Nc1cccc(CCO)c1 + ClCl = CC(=O)Nc1cccc(CCO)c1Cl + Cl	chlorination of the aromatic ring	-29.1	-28.6
CC(=O)Nc1cccc(CCO)c1 + C = CC(=O)Nc1cccc(C)c1 + CCO	exchange of groups with methane	3.9	0.8
CC(=O)Nc1cccc(CCO)c1 + O = CC(=O)O + Nc1cccc(CCO)c1	hydrolysis of the C(=O)-N bond	1.3	-0.1
CC(=O)Nc1cccc(CCO)c1 + O[N+](=O)[O-] = CC(=O)Nc1cc(CCO)ccc1[N+](=O)[O-] + O	nitration of the aromatic ring with nitric acid	-30.7	-29.0
CC(=O)Nc1cccc(CCO)c1 + O[N+](=O)[O-] = CC(=O)Nc1cccc(CCO)c1[N+](=O)[O-] + O	nitration of the aromatic ring with nitric acid	-27.0	-25.2
CC(=O)Nc1cnc(CO)nc1 + ClCl = CC(=O)Nc1cnc(C(O)Cl)nc1 + Cl	chlorination of a saturated carbon	-32.4	-31.4
CC(=O)Nc1cnc(CO)nc1 + O[N+](=O)[O-] = CC(=O)Nc1cnc(CO)nc1[N+](=O)[O-] + O	nitration of the aromatic ring with nitric acid	-27.3	-25.6
CC(=O)Nc1cnc(CO)nc1 + ClCl = O=C(CCl)Nc1cnc(CO)nc1 + Cl	chlorination of a saturated carbon	-26.5	-25.3
CC(=O)Nc1cnc(CO)nc1 = CC(=O)Nc1cnc(C=O)nc1 + [H][H]	loss of hydrogen from the alcohol	21.6	13.0
CC(=O)Nc1cnc(CO)nc1 + C = CC + O=CNc1cnc(CO)nc1	exchange of groups with methane	9.1	8.9
CC(=O)Nc1cnc(CO)nc1 + O = CC(=O)O + Nc1cnc(CO)nc1	hydrolysis of the C(=O)-N bond	0.9	-0.5
CC(=O)Nc1cnc(CO)nc1 + ClCl = CC(=O)Nc1cnc(CO)nc1Cl + Cl	chlorination of the aromatic ring	-32.1	-31.5
Cc1cccc(Cc2ccccc2)c1 + C = Cc1cccc(C)c1 + Cc1ccccc1	exchange of groups with methane	2.6	-1.1
Cc1cccc(Cc2ccccc2)c1 + ClCl = Cc1cccc(Cc2ccccc2)c1Cl + Cl	chlorination of the aromatic ring	-30.8	-29.4
Cc1cccc(Cc2ccccc2)c1 + ClCl = ClCc1cccc(Cc2ccccc2)c1 + Cl	chlorination of a saturated carbon	-27.4	-26.3
Cc1cccc(Cc2ccccc2)c1 + ClCl = Cc1cccc(Cc2cccc(Cl)c2)c1 + Cl	chlorination of the aromatic ring	-29.8	-29.0
Cc1cccc(Cc2ccccc2)c1 + O[N+](=O)[O-] = Cc1ccc([N+](=O)[O-])c(Cc2ccccc2)c1 + O	nitration of the aromatic ring with nitric acid	-29.1	-27.2
Cc1cccc(Cc2ccccc2)c1 + ClCl = Cc1cccc(C(Cl)c2ccccc2)c1 + Cl	chlorination of a saturated carbon	-28.2	-27.4
Cc1cccc(Cc2ccccc2)c1 + O[N+](=O)[O-] = Cc1cccc(Cc2ccccc2)c1[N+](=O)[O-] + O	nitration of the aromatic ring with nitric acid	-28.5	-26.0
Cc1cnc(N)nc1 + O[N+](=O)[O-] = Cc1cnc(N)nc1[N+](=O)[O-] + O	nitration of the aromatic ring with nitric acid	-27.4	-25.7
Cc1cnc(N)nc1 + ClCl = Cc1cnc(N)nc1Cl + Cl	chlorination of the aromatic ring	-32.3	-31.3
Cc1cnc(N)nc1 + ClCl = Nc1ncc(CCl)cn1 + Cl	chlorination of a saturated carbon	-27.2	-26.4
CNCOC1(N)CN1 + ClCl = CNC(Cl)OC1(N)CN1 + Cl	chlorination of a saturated carbon	-35.8	-35.2
CNCOC1(N)CN1 + ClCl = NC1(OCNCCl)CN1 + Cl	chlorination of a saturated carbon	-30.8	-30.4
Cc1cccc(-c2ccccc2)c1N(C)C + O[N+](=O)[O-] = Cc1cc([N+](=O)[O-])cc(-c2ccccc2)c1N(C)C + O	nitration of the aromatic ring with nitric acid	-32.0	-30.4
Cc1cccc(-c2ccccc2)c1N(C)C + ClCl = Cc1cccc(-c2ccccc2Cl)c1N(C)C + Cl	chlorination of the aromatic ring	-29.4	-28.5
Cc1cccc(-c2ccccc2)c1N(C)C + ClCl = CN(C)c1c(CCl)cccc1-c1ccccc1 + Cl	chlorination of a saturated carbon	-27.9	-27.0
Cc1cccc(-c2ccccc2)c1N(C)C + ClCl = Cc1c(Cl)ccc(-c2ccccc2)c1N(C)C + Cl	chlorination of the aromatic ring	-29.8	-29.0
Cc1cccc(-c2ccccc2)c1N(C)C + O[N+](=O)[O-] = Cc1cccc(-c2ccc([N+](=O)[O-])cc2)c1N(C)C + O	nitration of the aromatic ring with nitric acid	-30.7	-29.0
Cc1cccc(-c2ccccc2)c1N(C)C + ClCl = Cc1cccc(-c2ccccc2)c1N(C)CCl + Cl	chlorination of a saturated carbon	-35.2	-34.3